Computed enthalpies of isomers (gas phase, 298.15 K)

C2H3NO3 (±0.7 kJ/mol):

{"isomer": "NC(=O)/C=[O+]\\[O-]", "delta_h_relative_to_the_lowest_isomer_listed_kj_per_mol": 0}
{"isomer": "NC(=O)/C=[O+]/[O-]", "delta_h_relative_to_the_lowest_isomer_listed_kj_per_mol": 14}

C7H9NO3 (±0.9 kJ/mol):

{"isomer": "C=C(/C=C/C(=O)OC)C(N)=O", "delta_h_relative_to_the_lowest_isomer_listed_kj_per_mol": 0}
{"isomer": "C=C(/C=C\\C(=O)OC)C(N)=O", "delta_h_relative_to_the_lowest_isomer_listed_kj_per_mol": 14}

C10H16OS (±0.9 kJ/mol):

{"isomer": "C[S@](=O)/C(=C/C1CCC1)C1CC1", "delta_h_relative_to_the_lowest_isomer_listed_kj_per_mol": 0}
{"isomer": "C[S@](=O)/C(=C\\C1CCC1)C1CC1", "delta_h_relative_to_the_lowest_isomer_listed_kj_per_mol": 7}

C5H12N4O2 (±2 kJ/mol):

{"isomer": "CC(=O)NCNC(=O)NCN", "delta_h_relative_to_the_lowest_isomer_listed_kj_per_mol": 0}
{"isomer": "NCCNC(=O)NCC(N)=O", "delta_h_relative_to_the_lowest_isomer_listed_kj_per_mol": 4}
{"isomer": "NCCNC(=O)[C@H](N)C(N)=O", "delta_h_relative_to_the_lowest_isomer_listed_kj_per_mol": 13}
{"isomer": "CC(=O)N[C@H](N)C(=O)NCN", "delta_h_relative_to_the_lowest_isomer_listed_kj_per_mol": 15}
{"isomer": "CC(=O)NCNC(=O)C(N)N", "delta_h_relative_to_the_lowest_isomer_listed_kj_per_mol": 20}
{"isomer": "NC[C@H](N)C(=O)NCC(N)=O", "delta_h_relative_to_the_lowest_isomer_listed_kj_per_mol": 21}
{"isomer": "NN[C@H]1C[C@](N)(C(N)=O)CO1", "delta_h_relative_to_the_lowest_isomer_listed_kj_per_mol": 170}
{"isomer": "NCN1CCN([N+](=O)[O-])CC1", "delta_h_relative_to_the_lowest_isomer_listed_kj_per_mol": 471}

C3H7F3N2O2S (±2 kJ/mol):

{"isomer": "NCS(=O)(=O)NCC(F)(F)F", "delta_h_relative_to_the_lowest_isomer_listed_kj_per_mol": 0}
{"isomer": "NCNS(=O)(=O)CC(F)(F)F", "delta_h_relative_to_the_lowest_isomer_listed_kj_per_mol": 13}

C5H10F3N (±1.7 kJ/mol):

{"isomer": "CC(C)(N)CC(F)(F)F", "delta_h_relative_to_the_lowest_isomer_listed_kj_per_mol": 0}
{"isomer": "C[C@H](N)CCC(F)(F)F", "delta_h_relative_to_the_lowest_isomer_listed_kj_per_mol": 3}
{"isomer": "CC(C)(CN)C(F)(F)F", "delta_h_relative_to_the_lowest_isomer_listed_kj_per_mol": 7}
{"isomer": "CC[C@H](N)CC(F)(F)F", "delta_h_relative_to_the_lowest_isomer_listed_kj_per_mol": 9}
{"isomer": "C[C@H](CCN)C(F)(F)F", "delta_h_relative_to_the_lowest_isomer_listed_kj_per_mol": 12}
{"isomer": "C[C@H](CN)CC(F)(F)F", "delta_h_relative_to_the_lowest_isomer_listed_kj_per_mol": 13}
{"isomer": "CC[C@H](CN)C(F)(F)F", "delta_h_relative_to_the_lowest_isomer_listed_kj_per_mol": 18}
{"isomer": "NCCCCC(F)(F)F", "delta_h_relative_to_the_lowest_isomer_listed_kj_per_mol": 19}
{"isomer": "CCCNCC(F)(F)F", "delta_h_relative_to_the_lowest_isomer_listed_kj_per_mol": 46}
{"isomer": "NC[C@H](CF)CC(F)F", "delta_h_relative_to_the_lowest_isomer_listed_kj_per_mol": 75}

C4H7FO (±0.7 kJ/mol):

{"isomer": "C/C(O)=C/CF", "delta_h_relative_to_the_lowest_isomer_listed_kj_per_mol": 0}
{"isomer": "C/C(O)=C\\CF", "delta_h_relative_to_the_lowest_isomer_listed_kj_per_mol": 6}

C16H17N5O3 (±4 kJ/mol):

{"isomer": "CC(=O)N[C@](C)(CC#N)c1cncc(C)c1C(=O)Oc1cn[nH]c1", "delta_h_relative_to_the_lowest_isomer_listed_kj_per_mol": 0}
{"isomer": "CC(C)(C)c1cc(C#N)c(OCO)cc1NC(=O)c1ccnnn1", "delta_h_relative_to_the_lowest_isomer_listed_kj_per_mol": 152}